Calculated bonds broken and formed (isolated molecules, 298.15 K, bond dissociation enthalpies in kJ/mol, ±2 kJ/mol)

CC(C)(C)c1coc(C2CC2)n1 + hydrogen chloride (Cl) → CC(C)(C)c1coc(C2CC2Cl)n1 + hydrogen ([H][H])
Broken: C-H in CC(C)(C)c1coc(C2CC2)n1 456, Cl-H in hydrogen chloride (Cl) 431
Formed: C-Cl in CC(C)(C)c1coc(C2CC2Cl)n1 382, H-H in hydrogen ([H][H]) 435
ΔH = 887 - 817 = 70 kJ/mol

CC(C)(C)c1coc(CO)n1 + chloromethane (CCl) → methanol (CO) + CC(C)(C)c1coc(CCl)n1
Broken: O-C in CC(C)(C)c1coc(CO)n1 340, C-Cl in chloromethane (CCl) 350
Formed: O-C in methanol (CO) 384, C-Cl in CC(C)(C)c1coc(CCl)n1 290
ΔH = 690 - 674 = 16 kJ/mol

CC(C)(C)c1coc(Cl)n1 + water (O) → methanol (CO) + CC(C)c1coc(Cl)n1
Broken: C-C in CC(C)(C)c1coc(Cl)n1 322, O-H in water (O) 496
Formed: C-O in methanol (CO) 384, C-H in CC(C)c1coc(Cl)n1 361
ΔH = 818 - 745 = 73 kJ/mol

CC(C)(C)c1coc(F)n1 + hydrogen ([H][H]) → isobutane (CC(C)C) + Fc1ncco1
Broken: C-C in CC(C)(C)c1coc(F)n1 460, H-H in hydrogen ([H][H]) 435
Formed: C-H in isobutane (CC(C)C) 405, C-H in Fc1ncco1 501
ΔH = 895 - 906 = -11 kJ/mol

CC(C)(C)c1nc(C=O)co1 + ammonia (N) → formamide (NC=O) + CC(C)(C)c1ncco1
Broken: C-C in CC(C)(C)c1nc(C=O)co1 438, N-H in ammonia (N) 449
Formed: C-N in formamide (NC=O) 416, C-H in CC(C)(C)c1ncco1 497
ΔH = 887 - 913 = -26 kJ/mol